Bond strengths (calculated, gas phase, 298.15 K, machine-learned potential, ±2 kJ/mol):

**C=NOC(=O)COc1ccccc1**

bond  radicals formed               bond dissociation enthalpy (kJ/mol)
N-O   C=[N] + [O]C(=O)COc1ccccc1    212
C-O   [CH2]C(=O)ON=C + [O]c1ccccc1  249
C-O   C=N[O] + O=[C]COc1ccccc1      298
C-C   C=NO[C]=O + [CH2]Oc1ccccc1    359
C-H   C=NOC(=O)[CH]Oc1ccccc1 + [H]  373
C-O   C=NOC(=O)C[O] + [c]1ccccc1    428
C-H   [CH]=NOC(=O)COc1ccccc1 + [H]  440
C-H   C=NOC(=O)COc1[c]cccc1 + [H]   470
C-H   C=NOC(=O)COc1c[c]ccc1 + [H]   472
C-H   C=NOC(=O)COc1cc[c]cc1 + [H]   476

**C=NOC(=O)CP(C)C**

bond  radicals formed            bond dissociation enthalpy (kJ/mol)
N-O   C=[N] + CP(C)CC([O])=O     205
C-P   [CH2]C(=O)ON=C + C[P]C     297
C-O   C=N[O] + CP(C)C[C]=O       301
C-P   C=NOC(=O)C[P]C + [CH3]     314
C-C   C=NO[C]=O + [CH2]P(C)C     367
C-H   C=NOC(=O)[CH]P(C)C + [H]   381
C-H   [CH2]P(C)CC(=O)ON=C + [H]  409
C-H   [CH]=NOC(=O)CP(C)C + [H]   437

**C=NOC(=O)CS**

bond  radicals formed        bond dissociation enthalpy (kJ/mol)
N-O   C=[N] + [O]C(=O)CS     207
C-S   [CH2]C(=O)ON=C + [SH]  289
C-O   C=N[O] + O=[C]CS       296
C-C   C=NO[C]=O + [CH2]S     347
C-H   C=NOC(=O)[CH]S + [H]   350
S-H   C=NOC(=O)C[S] + [H]    366
C-H   [CH]=NOC(=O)CS + [H]   439